Conformers (computed, isolated molecules, atoms numbered as in the SMILES, hydrogens last, from a machine-learned potential, ±0.1 kcal/mol)

CP(C)C=C=CCC(F)F

conformer: shape | energy above the lowest (kcal/mol)
1: C1-P2-C4-C5 -119°; C5-C6-C7-C8 -112°; C6-C7-C8-F9 -62° | 0.00
2: C1-P2-C4-C5 -109°; C5-C6-C7-C8 0°; C6-C7-C8-F9 -70° | 0.15
3: C1-P2-C4-C5 14°; C5-C6-C7-C8 -116°; C6-C7-C8-F9 -57° | 0.24
4: C1-P2-C4-C5 -46°; C5-C6-C7-C8 111°; C6-C7-C8-F9 178° | 1.36

CO[C@](C)(O)c1ccc(Cl)cc1

1: C1-O2-C3-C4 -179°; O2-C3-O5-H19 63°; O2-C3-C6-C7 -47° | 0.00
2: C1-O2-C3-C4 178°; O2-C3-O5-H19 64°; O2-C3-C6-C7 -44° | 0.02
3: C1-O2-C3-C4 53°; O2-C3-O5-H19 -63°; O2-C3-C6-C7 162° | 0.78
4: C1-O2-C3-C4 169°; O2-C3-O5-H19 -80°; O2-C3-C6-C7 -30° | 1.69
5: C1-O2-C3-C4 65°; O2-C3-O5-H19 92°; O2-C3-C6-C7 -39° | 4.00

COC(=O)[C@H]1C[C@H](/N=C/n2nnnc2C#N)CN1

1: C1-O2-C3-O4 1°; O2-C3-C5-C6 71°; C6-C7-N8-C9 -97°; N8-C9-N10-N11 -179°; hydrogen bond N18-H···O4 2.24 Å | 0.00
2: C1-O2-C3-O4 0°; O2-C3-C5-C6 74°; C6-C7-N8-C9 123°; N8-C9-N10-N11 -180°; hydrogen bond N18-H···O4 2.18 Å | 0.25
3: C1-O2-C3-O4 1°; O2-C3-C5-C6 -143°; C6-C7-N8-C9 -95°; N8-C9-N10-N11 -179° | 2.12
4: C1-O2-C3-O4 -1°; O2-C3-C5-C6 40°; C6-C7-N8-C9 125°; N8-C9-N10-N11 180° | 2.46
5: C1-O2-C3-O4 1°; O2-C3-C5-C6 -91°; C6-C7-N8-C9 122°; N8-C9-N10-N11 178° | 2.76

C=C[C@H](OC/C=C/c1cccs1)C(=O)O

1: C1-C2-C3-O4 3°; C2-C3-O4-C5 87°; C3-O4-C5-C6 70°; O4-C5-C6-C7 -121°; C6-C7-C8-C9 -179°; hydrogen bond O15-H···O4 1.89 Å | 0.00
2: C1-C2-C3-O4 -121°; C2-C3-O4-C5 70°; C3-O4-C5-C6 65°; O4-C5-C6-C7 -119°; C6-C7-C8-C9 -177°; hydrogen bond O15-H···O4 1.87 Å | 0.12
3: C1-C2-C3-O4 -3°; C2-C3-O4-C5 151°; C3-O4-C5-C6 -78°; O4-C5-C6-C7 -8°; C6-C7-C8-C9 179°; hydrogen bond O15-H···O4 1.98 Å | 0.64
4: C1-C2-C3-O4 2°; C2-C3-O4-C5 90°; C3-O4-C5-C6 -175°; O4-C5-C6-C7 -115°; C6-C7-C8-C9 -178°; hydrogen bond O15-H···O4 1.89 Å | 0.70
5: C1-C2-C3-O4 -121°; C2-C3-O4-C5 76°; C3-O4-C5-C6 -176°; O4-C5-C6-C7 -116°; C6-C7-C8-C9 -176°; hydrogen bond O15-H···O4 1.87 Å | 1.12

COc1ccc(Br)[nH]1

1: C1-O2-C3-C4 0° | 0.00
2: C1-O2-C3-C4 179° | 3.88

C=CC[C@H]1C=N1

1: C1-C2-C3-C4 -120°; C2-C3-C4-C5 -142° | 0.00
2: C1-C2-C3-C4 114°; C2-C3-C4-C5 94° | 0.20
3: C1-C2-C3-C4 11°; C2-C3-C4-C5 -140° | 0.32
4: C1-C2-C3-C4 -4°; C2-C3-C4-C5 93° | 0.40
5: C1-C2-C3-C4 -119°; C2-C3-C4-C5 94° | 0.45